Bonds broken and formed, computed (gas phase, 298.15 K, bond dissociation enthalpies in kJ/mol, ±2 kJ/mol)

COC(=O)c1cnc(C(F)(F)F)cn1 + hydrogen, [H][H] → COC(=O)c1cnccn1 + fluoroform, FC(F)F: ΔH -35 kJ/mol
  broken: C-C in COC(=O)c1cnc(C(F)(F)F)cn1 427, H-H in hydrogen, [H][H] 435
  formed: C-H in COC(=O)c1cnccn1 451, C-H in fluoroform, FC(F)F 446